Calculated deprotonation enthalpies of O=C(O)C1CC1=O (isolated molecules, 298.15 K, from a machine-learned potential, ±0.4 kcal/mol):

ion formed         atom  deprotonation enthalpy (kcal/mol)
O=C([O-])C1CC1=O   O     335.0
O=C(O)C1[CH-]C1=O  C     344.6
O=C(O)[C-]1CC1=O   C     344.7